Tautomeric equilibria, computed (isolated molecules, 298.15 K, machine-learned potential, ±0.5 kcal/mol)

| tautomer A | tautomer B | ΔH (A to B) (kcal/mol) | ΔG (A to B) (kcal/mol) |
| --- | --- | --- | --- |
| CCC=C(O)OCOC(C)=O | CCCC(=O)OCOC(C)=O | -24.0 | -24.6 |
| C=C(O)OCOC(=O)CCC | CCCC(=O)OCOC(C)=O | -25.4 | -26.5 |
| C=C(O)OCOC(O)=CCC | CCCC(=O)OCOC(C)=O | -50.8 | -51.1 |
| C=CC(=O)C=C(C)O | C=CC(O)=CC(C)=O | -0.9 | -1.2 |
| C=CC(=O)CC(=C)O | C=CC(O)=CC(C)=O | -15.7 | -15.8 |
| C=CC(=O)CC(C)=O | C=CC(O)=CC(C)=O | -4.7 | -4.2 |
| C=CC(O)=CC(=C)O | C=CC(O)=CC(C)=O | -17.7 | -18.1 |
| CC(=O)OC1C=C(O)N(Br)CC1 | CC(=O)OC1CCN(Br)C(=O)C1 | -20.4 | -20.5 |
| C=C(O)OC1C=C(O)N(Br)CC1 | CC(=O)OC1CCN(Br)C(=O)C1 | -45.9 | -46.5 |
| C=C(O)OC1CCN(Br)C(=O)C1 | CC(=O)OC1CCN(Br)C(=O)C1 | -26.9 | -27.5 |